A relaxed molecule: computed positions (Å); atoms in no particular order

18
C7H8O3
O 2.117 -1.694 -0.820
C -0.051 1.301 -1.213
C -0.887 -0.518 1.104
C 0.386 -1.207 0.706
H 0.328 2.147 -3.115
H 1.510 0.232 -2.242
H -0.895 3.045 -2.056
C 0.877 0.203 -1.362
H -1.631 -0.403 0.326
H -0.592 1.425 -0.286
H 2.138 -2.331 -0.090
C 1.109 -0.837 -0.530
H -2.347 -0.455 2.738
H -0.674 -1.074 3.211
O 0.830 -2.130 1.372
O -0.706 0.631 1.938
C -1.296 -0.549 2.502
C -0.218 2.214 -2.182

Bonds of each atom but hydrogen, with their lengths:
O1: H11 0.969, C12 1.354
C2: C8 1.445, H10 1.080, C18 1.342
C3: C4 1.501, H9 1.083, O16 1.431, C17 1.457
C4: C3 1.501, C12 1.479, O15 1.222
C8: C2 1.445, H6 1.084, C12 1.352
C12: O1 1.354, C4 1.479, C8 1.352
O15: C4 1.222
O16: C3 1.431, C17 1.435
C17: C3 1.457, H13 1.081, H14 1.079, O16 1.435
C18: C2 1.342, H5 1.083, H7 1.079

Double bonds: C2=C18, C4=O15, C8=C12

SMILES: C=C/C=C(/O)C(=O)[C@H]1CO1

Atoms in the order of the SMILES: C18, C2, C8, C12, O1, C4, O15, C3, C17, O16